## Bond dissociation enthalpies, computed (isolated molecules, 298.15 K, machine-learned potential, ±0.5 kcal/mol)

### CC(=O)ON1CCC(CN)CC1=O

| bond | radicals formed | bond dissociation enthalpy (kcal/mol) |
| --- | --- | --- |
| C-C | [CH3] + NCC1CCN(O[C]=O)C(=O)C1 | 94.4 |
| C-O | C[C]=O + NCC1CCN([O])C(=O)C1 | 71.1 |
| N-O | CC([O])=O + NCC1CC[N]C(=O)C1 | 59.4 |
| C-C | CC(=O)ON1CC[CH]CC1=O + [CH2]N | 81.2 |
| C-N | [CH2]C1CCN(OC(C)=O)C(=O)C1 + [NH2] | 85.2 |
| C-H | [CH2]C(=O)ON1CCC(CN)CC1=O + [H] | 99.0 |
| C-H | CC(=O)ON1[CH]CC(CN)CC1=O + [H] | 92.8 |
| C-H | CC(=O)ON1C[CH]C(CN)CC1=O + [H] | 99.1 |
| C-H | CC(=O)ON1CC[C](CN)CC1=O + [H] | 97.1 |
| C-H | CC(=O)ON1CCC([CH]N)CC1=O + [H] | 90.6 |
| N-H | CC(=O)ON1CCC(C[NH])CC1=O + [H] | 99.5 |
| C-H | CC(=O)ON1CCC(CN)[CH]C1=O + [H] | 93.7 |

### CCS(=O)(=O)NCC(C)(C)C

| bond | radicals formed | bond dissociation enthalpy (kcal/mol) |
| --- | --- | --- |
| C-C | [CH3] + [CH2]S(=O)(=O)NCC(C)(C)C | 92.4 |
| C-S | [CH2]C + CC(C)(C)CN[S](=O)=O | 74.3 |
| N-S | CC[S](=O)=O + CC(C)(C)C[NH] | 74.4 |
| C-N | CCS([NH])(=O)=O + [CH2]C(C)(C)C | 89.4 |
| C-C | [CH2]NS(=O)(=O)CC + C[C](C)C | 82.9 |
| C-C | CCS(=O)(=O)NC[C](C)C + [CH3] | 88.2 |
| C-H | [CH2]CS(=O)(=O)NCC(C)(C)C + [H] | 101.3 |
| C-H | C[CH]S(=O)(=O)NCC(C)(C)C + [H] | 99.8 |
| N-H | CCS(=O)(=O)[N]CC(C)(C)C + [H] | 98.8 |
| C-H | CCS(=O)(=O)N[CH]C(C)(C)C + [H] | 95.1 |
| C-H | [CH2]C(C)(C)CNS(=O)(=O)CC + [H] | 102.0 |

### C[Si](C)(C)COS(=O)(=O)O

| bond | radicals formed | bond dissociation enthalpy (kcal/mol) |
| --- | --- | --- |
| C-Si | [CH3] + C[Si](C)COS(=O)(=O)O | 93.4 |
| C-Si | C[Si](C)C + [CH2]OS(=O)(=O)O | 90.6 |
| C-O | [CH2][Si](C)(C)C + [O]S(=O)(=O)O | 85.8 |
| O-S | C[Si](C)(C)C[O] + O=[S](=O)O | 76.6 |
| O-S | C[Si](C)(C)CO[S](=O)=O + [OH] | 92.9 |
| C-H | [CH2][Si](C)(C)COS(=O)(=O)O + [H] | 101.2 |
| C-H | C[Si](C)(C)[CH]OS(=O)(=O)O + [H] | 96.2 |
| O-H | C[Si](C)(C)COS([O])(=O)=O + [H] | 108.6 |

### CC(CCS)OS(C)(=O)=O

| bond | radicals formed | bond dissociation enthalpy (kcal/mol) |
| --- | --- | --- |
| C-C | [CH3] + CS(=O)(=O)O[CH]CCS | 92.6 |
| C-C | C[CH]OS(C)(=O)=O + [CH2]CS | 90.7 |
| C-C | [CH2]C(C)OS(C)(=O)=O + [CH2]S | 86.8 |
| C-S | [CH2]CC(C)OS(C)(=O)=O + [SH] | 76.4 |
| C-O | C[CH]CCS + CS([O])(=O)=O | 91.8 |
| O-S | CC([O])CCS + C[S](=O)=O | 83.8 |
| C-S | CC(CCS)O[S](=O)=O + [CH3] | 78.9 |
| C-H | [CH2]C(CCS)OS(C)(=O)=O + [H] | 103.2 |
| C-H | C[C](CCS)OS(C)(=O)=O + [H] | 99.7 |
| C-H | CC([CH]CS)OS(C)(=O)=O + [H] | 99.4 |
| C-H | CC(C[CH]S)OS(C)(=O)=O + [H] | 94.6 |
| S-H | CC(CC[S])OS(C)(=O)=O + [H] | 88.1 |
| C-H | [CH2]S(=O)(=O)OC(C)CCS + [H] | 105.2 |